# Calculated reaction enthalpies from bond strengths (gas phase, 298.15 K, bond dissociation enthalpies in kcal/mol, machine-learned potential, ±0.4 kcal/mol)

CC(N)CCO + ClCl -> NC(CCl)CCO + Cl: ΔH -29.1 kcal/mol
  broken: C-H in CC(N)CCO 102.2, Cl-Cl in ClCl 57.8
  formed: C-Cl in NC(CCl)CCO 86.1, H-Cl in Cl 103.0

CC(N)CCl + O -> OCCl + CCN: ΔH 15.2 kcal/mol
  broken: C-C in CC(N)CCl 82.9, O-H in O 118.6
  formed: C-O in OCCl 94.6, C-H in CCN 91.7

CC(N)N(C)C + N -> CC(N)N + CNC: ΔH 5.3 kcal/mol
  broken: C-N in CC(N)N(C)C 74.6, N-H in N 107.2
  formed: C-N in CC(N)N 82.7, N-H in CNC 93.8